Bond dissociation enthalpy by substituent (calculated, gas phase, 298.15 K, machine-learned potential, ±0.5 kcal/mol):

substituent: molecule | product | bond dissociation enthalpy (kcal/mol)
vinyl: C=CCCCCC(F)(F)F | [CH2]C=C + [CH2]CCC(F)(F)F | 74.9
phenyl: FC(F)(F)CCCCc1ccccc1 | [CH2]CCC(F)(F)F + [CH2]c1ccccc1 | 77.7
ethynyl: C#CCCCCC(F)(F)F | C#C[CH2] + [CH2]CCC(F)(F)F | 78.7
dimethylamino: CN(C)CCCCC(F)(F)F | [CH2]N(C)C + [CH2]CCC(F)(F)F | 81.4
methylthio: CSCCCCC(F)(F)F | [CH2]SC + [CH2]CCC(F)(F)F | 81.5
amino: NCCCCC(F)(F)F | [CH2]N + [CH2]CCC(F)(F)F | 82.1
cyano: N#CCCCCC(F)(F)F | [CH2]C#N + [CH2]CCC(F)(F)F | 82.9
formyl: O=CCCCCC(F)(F)F | [CH2]C=O + [CH2]CCC(F)(F)F | 82.9
mercapto: FC(F)(F)CCCCS | [CH2]CCC(F)(F)F + [CH2]S | 83.2
acetamido: CC(=O)NCCCCC(F)(F)F | [CH2]NC(C)=O + [CH2]CCC(F)(F)F | 84.0
acetyl: CC(=O)CCCCC(F)(F)F | [CH2]C(C)=O + [CH2]CCC(F)(F)F | 84.3
azidocarbonyl: [N-]=[N+]=NC(=O)CCCCC(F)(F)F | [CH2]C(=O)N=[N+]=[N-] + [CH2]CCC(F)(F)F | 85.3
carboxy: O=C(O)CCCCC(F)(F)F | [CH2]C(=O)O + [CH2]CCC(F)(F)F | 86.3
methoxycarbonyl: COC(=O)CCCCC(F)(F)F | [CH2]C(=O)OC + [CH2]CCC(F)(F)F | 86.4
hydroxy: OCCCCC(F)(F)F | [CH2]O + [CH2]CCC(F)(F)F | 86.6
cyclopropyl: FC(F)(F)CCCCC1CC1 | [CH2]CCC(F)(F)F + [CH2]C1CC1 | 86.7
carbamoyl: NC(=O)CCCCC(F)(F)F | [CH2]C(N)=O + [CH2]CCC(F)(F)F | 86.8
methoxy: COCCCCC(F)(F)F | [CH2]OC + [CH2]CCC(F)(F)F | 86.9
chloro: FC(F)(F)CCCCCl | [CH2]CCC(F)(F)F + [CH2]Cl | 88.5
methyl: CCCCCC(F)(F)F | [CH2]C + [CH2]CCC(F)(F)F | 88.9
isopropyl: CC(C)CCCCC(F)(F)F | [CH2]C(C)C + [CH2]CCC(F)(F)F | 89.1
tert-butyl: CC(C)(C)CCCCC(F)(F)F | [CH2]C(C)(C)C + [CH2]CCC(F)(F)F | 89.2
aminomethyl: NCCCCCC(F)(F)F | [CH2]CN + [CH2]CCC(F)(F)F | 89.3
ethyl: CCCCCCC(F)(F)F | [CH2]CC + [CH2]CCC(F)(F)F | 89.3
acetoxy: CC(=O)OCCCCC(F)(F)F | [CH2]OC(C)=O + [CH2]CCC(F)(F)F | 89.5
bromo: FC(F)(F)CCCCBr | [CH2]CCC(F)(F)F + [CH2]Br | 89.7
hydroxymethyl: OCCCCCC(F)(F)F | [CH2]CO + [CH2]CCC(F)(F)F | 89.7
dimethoxyphosphoryl: COP(=O)(CCCCC(F)(F)F)OC | [CH2]P(=O)(OC)OC + [CH2]CCC(F)(F)F | 89.8
H: CCCCC(F)(F)F | [CH3] + [CH2]CCC(F)(F)F | 89.9
benzyl: FC(F)(F)CCCCCc1ccccc1 | [CH2]CCC(F)(F)F + [CH2]Cc1ccccc1 | 90.1
nitro: O=[N+]([O-])CCCCC(F)(F)F | [CH2][N+](=O)[O-] + [CH2]CCC(F)(F)F | 90.3
dimethoxyphosphoryloxy: COP(=O)(OC)OCCCCC(F)(F)F | [CH2]OP(=O)(OC)OC + [CH2]CCC(F)(F)F | 90.8
fluoro: FCCCCC(F)(F)F | [CH2]F + [CH2]CCC(F)(F)F | 91.9
phosphonooxy: O=P(O)(O)OCCCCC(F)(F)F | [CH2]OP(=O)(O)O + [CH2]CCC(F)(F)F | 92.0
methylsulfonyl: CS(=O)(=O)CCCCC(F)(F)F | [CH2]S(C)(=O)=O + [CH2]CCC(F)(F)F | 92.6
trifluoromethyl: FC(F)(F)CCCCC(F)(F)F | [CH2]C(F)(F)F + [CH2]CCC(F)(F)F | 92.8

tert-butyl: CC(C)C(Br)CC(C)(C)C | CC(C)[C](Br)CC(C)(C)C + [H] | 94.8
trifluoromethyl: CC(C)C(Br)CC(F)(F)F | CC(C)[C](Br)CC(F)(F)F + [H] | 96.7
4-nitrophenyl: CC(C)C(Br)Cc1ccc([N+](=O)[O-])cc1 | CC(C)[C](Br)Cc1ccc([N+](=O)[O-])cc1 + [H] | 96.9
H: CC(C)C(C)Br | C[C](Br)C(C)C + [H] | 97.0
carboxy: CC(C)C(Br)CC(=O)O | CC(C)[C](Br)CC(=O)O + [H] | 98.1
methoxymethyl: COCCC(Br)C(C)C | COCC[C](Br)C(C)C + [H] | 98.2

dimethylamino: CN(C)c1ccc2ccc(C=O)cc2n1 | CN(C)c1ccc2ccc(C=O)[c]c2n1 + [H] | 115.3
amino: Nc1ccc2ccc(C=O)cc2n1 | Nc1ccc2ccc(C=O)[c]c2n1 + [H] | 115.5
methoxy: COc1ccc2ccc(C=O)cc2n1 | COc1ccc2ccc(C=O)[c]c2n1 + [H] | 115.5
acetamido: CC(=O)Nc1ccc2ccc(C=O)cc2n1 | CC(=O)Nc1ccc2ccc(C=O)[c]c2n1 + [H] | 115.5
methylthio: CSc1ccc2ccc(C=O)cc2n1 | CSc1ccc2ccc(C=O)[c]c2n1 + [H] | 115.5
cyclopropyl: O=Cc1ccc2ccc(C3CC3)nc2c1 | O=Cc1[c]c2nc(C3CC3)ccc2cc1 + [H] | 115.5
carbamoyl: NC(=O)c1ccc2ccc(C=O)cc2n1 | NC(=O)c1ccc2ccc(C=O)[c]c2n1 + [H] | 115.5
aminomethyl: NCc1ccc2ccc(C=O)cc2n1 | NCc1ccc2ccc(C=O)[c]c2n1 + [H] | 115.5
tert-butyl: CC(C)(C)c1ccc2ccc(C=O)cc2n1 | CC(C)(C)c1ccc2ccc(C=O)[c]c2n1 + [H] | 115.5
isopropyl: CC(C)c1ccc2ccc(C=O)cc2n1 | CC(C)c1ccc2ccc(C=O)[c]c2n1 + [H] | 115.5
phenyl: O=Cc1ccc2ccc(-c3ccccc3)nc2c1 | O=Cc1[c]c2nc(-c3ccccc3)ccc2cc1 + [H] | 115.6
hydroxy: O=Cc1ccc2ccc(O)nc2c1 | O=Cc1[c]c2nc(O)ccc2cc1 + [H] | 115.6
vinyl: C=Cc1ccc2ccc(C=O)cc2n1 | C=Cc1ccc2ccc(C=O)[c]c2n1 + [H] | 115.6
methyl: Cc1ccc2ccc(C=O)cc2n1 | Cc1ccc2ccc(C=O)[c]c2n1 + [H] | 115.6
ethyl: CCc1ccc2ccc(C=O)cc2n1 | CCc1ccc2ccc(C=O)[c]c2n1 + [H] | 115.6
hydroxymethyl: O=Cc1ccc2ccc(CO)nc2c1 | O=Cc1[c]c2nc(CO)ccc2cc1 + [H] | 115.6
acetyl: CC(=O)c1ccc2ccc(C=O)cc2n1 | CC(=O)c1ccc2ccc(C=O)[c]c2n1 + [H] | 115.6
H: O=Cc1ccc2cccnc2c1 | O=Cc1[c]c2ncccc2cc1 + [H] | 115.7
mercapto: O=Cc1ccc2ccc(S)nc2c1 | O=Cc1[c]c2nc(S)ccc2cc1 + [H] | 115.7
carboxy: O=Cc1ccc2ccc(C(=O)O)nc2c1 | O=Cc1[c]c2nc(C(=O)O)ccc2cc1 + [H] | 115.7
acetoxy: CC(=O)Oc1ccc2ccc(C=O)cc2n1 | CC(=O)Oc1ccc2ccc(C=O)[c]c2n1 + [H] | 115.8
formyl: O=Cc1ccc2ccc(C=O)nc2c1 | O=Cc1[c]c2nc(C=O)ccc2cc1 + [H] | 115.8
methylsulfonyl: CS(=O)(=O)c1ccc2ccc(C=O)cc2n1 | CS(=O)(=O)c1ccc2ccc(C=O)[c]c2n1 + [H] | 115.8
ethynyl: C#Cc1ccc2ccc(C=O)cc2n1 | C#Cc1ccc2ccc(C=O)[c]c2n1 + [H] | 115.9
methoxycarbonyl: COC(=O)c1ccc2ccc(C=O)cc2n1 | COC(=O)c1ccc2ccc(C=O)[c]c2n1 + [H] | 115.9
trifluoromethyl: O=Cc1ccc2ccc(C(F)(F)F)nc2c1 | O=Cc1[c]c2nc(C(F)(F)F)ccc2cc1 + [H] | 115.9
fluoro: O=Cc1ccc2ccc(F)nc2c1 | O=Cc1[c]c2nc(F)ccc2cc1 + [H] | 115.9
chloro: O=Cc1ccc2ccc(Cl)nc2c1 | O=Cc1[c]c2nc(Cl)ccc2cc1 + [H] | 115.9
bromo: O=Cc1ccc2ccc(Br)nc2c1 | O=Cc1[c]c2nc(Br)ccc2cc1 + [H] | 116.0
cyano: N#Cc1ccc2ccc(C=O)cc2n1 | N#Cc1ccc2ccc(C=O)[c]c2n1 + [H] | 116.1
nitro: O=Cc1ccc2ccc([N+](=O)[O-])nc2c1 | O=Cc1[c]c2nc([N+](=O)[O-])ccc2cc1 + [H] | 116.3